## Enthalpies of isomers (calculated, gas phase, 298.15 K)

### C19H27NO2S (±0.3 kcal/mol)

isomer: enthalpy above the lowest of these (kcal/mol)
COC(=O)c1cccc2c1C[C@@H]([C@@H](C)[C@@H]1NCC[C@H]1C(C)C)S2: 0.0
COC(=O)c1cccc2c1C[C@@H]([C@H](C)[C@@H]1NCC[C@@H]1C(C)C)S2: 2.6
COC(=O)c1cccc2c1C[C@@H]([C@@H](C)[C@@H]1NCC[C@@H]1C(C)C)S2: 2.7
COC(=O)c1cccc2c1C[C@@H]([C@@H](C)[C@H]1NCC[C@H]1C(C)C)S2: 3.0

### C18H26N2O (±0.3 kcal/mol)

C[C@@H](Nc1ccccc1C=O)[C@@H]1NCC[C@@H]2CCCC[C@H]21: 0.0
C[C@@H](Nc1ccccc1C=O)[C@@H]1NCC[C@H]2CCCC[C@H]21: 6.4
C[C@@H](Nc1ccccc1C=O)[C@H]1NCC[C@@H]2CCCC[C@H]21: 7.0
C[C@@H](Nc1ccccc1C=O)[C@H]1NCC[C@@H]2CCCC[C@@H]21: 8.2

### C14H15NO3 (±0.8 kcal/mol)

CC(C)(CC(=O)O)c1ccnc2cc(O)ccc12: 0.0
C#C[C@@H]1CCC[C@@H](/N=C/c2ccco2)[C@H]1C(=O)O: 61.6

### C17H23NO2S (±0.9 kcal/mol)

O=C(Nc1ccccc1CCO)[C@@H]1CC[C@H]2SCC[C@@H]2C1: 0.0
O=C(N[C@@]12CCCCCC[C@H]1OCC2)c1ccccc1S: 16.7
CC(C)(C)N1CSC[C@@H](/C=C/c2ccccc2)[C@H]1C(=O)O: 24.1

### C5H7NO2 (±0.4 kcal/mol)

Nc1cocc1CO: 0.0
NC(=O)/C=C/[C@@H]1CO1: 5.4
C=C(C(N)=O)[C@@H]1CO1: 6.1
O=C1C[C@@H]([C@H]2CO2)N1: 12.9
C=C/C=N/OC(C)=O: 20.9

### C10H18O (±0.2 kcal/mol)

CC[C@@H]1CC[C@@H](C(C)C)C1=O: 0.0
CC[C@@H]1CC[C@H](C(C)C)C1=O: 0.8